# Bond dissociation enthalpies (calculated, isolated molecules, 298.15 K, some bonds left out, from a machine-learned potential, ±1.9 kJ/mol)

## BrC1C=COC1

bond: radicals formed, bond dissociation enthalpy (kJ/mol)
- C-H: BrC1[C]=COC1 + [H], 502.4
- C-H: BrC1C=[C]OC1 + [H], 488.3
- C-H: Br[C]1C=COC1 + [H], 360.4
- C-Br: [Br] + [CH]1C=COC1, 229.6

## C#CC1C=COC1

- C-H: [C]#CC1C=COC1 + [H], 556.2
- C-H: C#CC1[C]=COC1 + [H], 499.8
- C-H: C#CC1C=[C]OC1 + [H], 486.7
- C-C: [C]#C + [CH]1C=COC1, 442.6
- C-H: C#CC1[CH]OC=C1 + [H], 397.2
- C-H: C#C[C]1C=COC1 + [H], 308.3

## C#CCC1C=COC1

- C-H: [C]#CCC1C=COC1 + [H], 557.4
- C-C: [C]#C + [CH2]C1C=COC1, 527.1
- C-H: C#CCC1[C]=COC1 + [H], 496.4
- C-H: C#CCC1C=[C]OC1 + [H], 485.3
- C-H: C#CCC1[CH]OC=C1 + [H], 395.3
- C-H: C#C[CH]C1C=COC1 + [H], 376.0
- C-H: C#CC[C]1C=COC1 + [H], 348.0
- C-C: C#C[CH2] + [CH]1C=COC1, 258.3

## C1=CC(C2CO2)CO1

- C-H: [C]1=COCC1C1CO1 + [H], 497.2
- C-H: [C]1=CC(C2CO2)CO1 + [H], 486.0
- C-H: [CH]1OC1C1C=COC1 + [H], 433.8
- C-H: C1=CC([C]2CO2)CO1 + [H], 429.9
- C-H: [CH]1OC=CC1C1CO1 + [H], 394.9
- C-H: C1=C[C](C2CO2)CO1 + [H], 338.3
- C-C: [CH]1C=COC1 + [CH]1CO1, 330.0